## Computed electron affinities of radicals (isolated molecules, 298.15 K, ±0.5 kcal/mol)

radical: anion; electron affinity (kcal/mol)
- CCCC(=O)[CH]N: CCCC(=O)[CH-]N; 26.3
- CCCC(=O)C[NH]: CCCC(=O)C[NH-]; 28.2
- CCNC(=O)[CH]S: CCNC(=O)[CH-]S; 39.1
- c1ccc2nc(NCC34[N]CCCC3CCCO4)ncc2c1: c1ccc2nc(NCC34[N-]CCCC3CCCO4)ncc2c1; 41.0
- [CH2]C(=O)NC1CCC(=O)C(C)C1: [CH2-]C(=O)NC1CCC(=O)C(C)C1; 41.3
- CC[CH]C(=O)CN: CC[CH-]C(=O)CN; 41.8
- C[C]1CC(NC(C)=O)CCC1=O: CC(=O)NC1CCC(=O)[C-](C)C1; 43.5
- CC(=O)NC1C[CH]C(=O)C(C)C1: CC(=O)NC1C[CH-]C(=O)C(C)C1; 47.2
- COC(CCC[O])(OC)C(C)(C)C: COC(CCC[O-])(OC)C(C)(C)C; 49.8
- [NH]c1ncccc1CN: [NH-]c1ncccc1CN; 51.5
- C[Si](C)(C)C([O])C[N+](=O)[O-]: C[Si](C)(C)C([O-])C[N+](=O)[O-]; 53.3
- O=C(O)[CH]C1CCC(Oc2ccccc2)C1=O: O=C(O)[CH-]C1CCC(Oc2ccccc2)C1=O; 53.9
- CCNC(=O)C[S]: CCNC(=O)C[S-]; 60.1
- c1ccc2nc([N]CC34NCCCC3CCCO4)ncc2c1: c1ccc2nc([N-]CC34NCCCC3CCCO4)ncc2c1; 61.3
- O=C(O)C[C]1CCC(Oc2ccccc2)C1=O: O=C(O)C[C-]1CCC(Oc2ccccc2)C1=O; 68.9
- CC[N]C(=O)CS: CC[N-]C(=O)CS; 70.1
- CC(=O)[N]C1CCC(=O)C(C)C1: CC(=O)[N-]C1CCC(=O)C(C)C1; 70.9
- [O]C(=O)CC1CCC(Oc2ccccc2)C1=O: O=C([O-])CC1CCC(Oc2ccccc2)C1=O; 93.4